**Enthalpies of isomers, computed (isolated molecules, 298.15 K)**

**C15H17F3 (±1.2 kJ/mol)**

isomer: ΔH relative to the lowest isomer listed (kJ/mol)
- FC(F)(F)c1ccc([C@@H]2C[C@@H]3CCC[C@H]2C3)cc1: 3.8
- FC(F)(F)c1ccc([C@@H]2C[C@H]3CCC[C@@H]2C3)cc1: 0.0

**C7H8F2O4 (±2 kJ/mol)**

- COC(=O)C(=O)CCC(=O)C(F)F: 84.6
- CC(=O)CC(=O)OC(=O)CC(F)F: 0.0
- CC(=O)OC(=O)CCC(=O)C(F)F: 13.6

**C7H10O2S (±0.8 kJ/mol)**

- CS/C=C\C=C/CC(=O)O: 6.0
- CS/C=C/C=C/CC(=O)O: 0.6
- CS/C=C\C=C\CC(=O)O: 0.0
- CS/C=C/C=C\CC(=O)O: 4.6

**C13H14O5 (±1.2 kJ/mol)**

- COc1ccc(/C(O)=C\C(=O)COC(C)=O)cc1: 52.4
- COc1ccc(/C(O)=C/C(=O)COC(C)=O)cc1: 0.0

**C10H12N2Si (±2 kJ/mol)**

- C/N=C(\[SiH3])Cc1ccc(C#N)cc1: 104.7
- Cc1ccc(-c2cc([SiH3])n[nH]2)cc1: 41.6
- [SiH3]c1cc(Cc2ccccc2)[nH]n1: 57.9
- Nc1ccc(-c2ccc([SiH3])[nH]2)cc1: 0.0

**C11H15N3S2 (±1.1 kJ/mol)**

- C(=C/[C@@H]1C[C@H]2CCCC[C@H]2S1)/c1nnns1: 8.2
- C(=C\[C@@H]1C[C@@H]2CCCC[C@@H]2S1)/c1nnns1: 0.0
- C(=C/[C@@H]1C[C@@H]2CCCC[C@@H]2S1)/c1nnns1: 10.4
- C(=C/[C@@H]1C[C@@H]2CCCC[C@H]2S1)/c1nnns1: 3.5

**C6H13O2PS (±1.9 kJ/mol)**

- CP(C)CC(=O)C[C@@H](O)S: 10.1
- CSCC(=O)OCP(C)C: 0.0
- CP(C)/C=C(/O)C[S@@](C)=O: 99.2
- CP(C)CSC(=O)CCO: 5.6
- COC(=O)CSCP(C)C: 3.8
- CP(C)[C@@H](O)/C=C/[S@](C)=O: 154.8

**C12H18N2OS2 (±1.1 kJ/mol)**

- COC[C@@]1(SC)CC[C@H](Cc2ncccn2)S1: 0.0
- COC[C@@]1(SC)CC[C@@H](Cc2ncccn2)S1: 1.1